Enthalpies of homolysis, computed (isolated molecules, 298.15 K, ±0.6 kcal/mol)

**Cc1c[nH]c2cc([N+](=O)[O-])ccc12**

bond: radicals formed | enthalpy of homolysis (kcal/mol)
C-C: [CH3] (methyl radical) + O=[N+]([O-])c1ccc2[c]c[nH]c2c1 | 111.2
C-H: [CH2]c1c[nH]c2cc([N+](=O)[O-])ccc12 + [H] (hydrogen atom) | 89.9
C-H: Cc1[c][nH]c2cc([N+](=O)[O-])ccc12 + [H] (hydrogen atom) | 119.4
N-H: CC1=C[N]c2cc([N+](=O)[O-])ccc21 + [H] (hydrogen atom) | 92.1
C-H: Cc1c[nH]c2[c]c([N+](=O)[O-])ccc12 + [H] (hydrogen atom) | 116.2
C-H: Cc1c[nH]c2cc([N+](=O)[O-])[c]cc12 + [H] (hydrogen atom) | 115.6
C-H: Cc1c[nH]c2cc([N+](=O)[O-])c[c]c12 + [H] (hydrogen atom) | 113.8
C-N: Cc1c[nH]c2c[c]ccc12 + O=[N+][O-] | 75.7

**Cc1ccc2c(-c3ccccc3)c[nH]c2c1**

C-C: [CH3] (methyl radical) + [c]1ccc2c(-c3ccccc3)c[nH]c2c1 | 103.3
C-C: Cc1ccc2[c]c[nH]c2c1 + [c]1ccccc1 (phenyl radical) | 125.4
C-H: [CH2]c1ccc2c(-c3ccccc3)c[nH]c2c1 + [H] (hydrogen atom) | 88.6
C-H: Cc1[c]cc2c(-c3ccccc3)c[nH]c2c1 + [H] (hydrogen atom) | 112.8
C-H: Cc1c[c]c2c(-c3ccccc3)c[nH]c2c1 + [H] (hydrogen atom) | 112.3
C-H: Cc1ccc2c(-c3[c]cccc3)c[nH]c2c1 + [H] (hydrogen atom) | 112.1
C-H: Cc1ccc2c(-c3c[c]ccc3)c[nH]c2c1 + [H] (hydrogen atom) | 112.3
C-H: Cc1ccc2c(-c3cc[c]cc3)c[nH]c2c1 + [H] (hydrogen atom) | 112.9
C-H: Cc1ccc2c(-c3ccccc3)[c][nH]c2c1 + [H] (hydrogen atom) | 119.1
N-H: Cc1ccc2c(c1)[N]C=C2c1ccccc1 + [H] (hydrogen atom) | 87.1
C-H: Cc1[c]c2[nH]cc(-c3ccccc3)c2cc1 + [H] (hydrogen atom) | 113.4

**Cc1ccc2c(C(N)=O)c[nH]c2c1**

C-C: [CH3] (methyl radical) + NC(=O)c1c[nH]c2c[c]ccc12 | 103.6
C-C: Cc1ccc2[c]c[nH]c2c1 + N[C]=O | 109.6
C-N: Cc1ccc2c([C]=O)c[nH]c2c1 + [NH2] (amino radical) | 96.3
C-H: [CH2]c1ccc2c(C(N)=O)c[nH]c2c1 + [H] (hydrogen atom) | 89.0
C-H: Cc1[c]cc2c(C(N)=O)c[nH]c2c1 + [H] (hydrogen atom) | 112.9
C-H: Cc1c[c]c2c(C(N)=O)c[nH]c2c1 + [H] (hydrogen atom) | 111.0
N-H: Cc1ccc2c(C([NH])=O)c[nH]c2c1 + [H] (hydrogen atom) | 108.6
C-H: Cc1ccc2c(C(N)=O)[c][nH]c2c1 + [H] (hydrogen atom) | 118.6
N-H: Cc1ccc2c(c1)[N]C=C2C(N)=O + [H] (hydrogen atom) | 92.2
C-H: Cc1[c]c2[nH]cc(C(N)=O)c2cc1 + [H] (hydrogen atom) | 113.6